Conformers (computed, gas phase, atoms numbered as in the SMILES, hydrogens last, ±0.1 kcal/mol)

CN(C)[C@@H]1C[C@@H](Cl)CO1:

conformer: shape; energy above the lowest (kcal/mol)
1: C1-N2-C4-C5 59°; 0.00
2: C1-N2-C4-C5 -168°; 0.12
3: C1-N2-C4-C5 174°; 0.99
4: C1-N2-C4-C5 -69°; 1.31
5: C1-N2-C4-C5 -74°; 2.46

CN(C)[C@@H]1C[C@H](Cl)CO1:

1: C1-N2-C4-C5 -169°; 0.00
2: C1-N2-C4-C5 -170°; 0.17
3: C1-N2-C4-C5 175°; 0.96
4: C1-N2-C4-C5 -72°; 2.80
5: C1-N2-C4-C5 58°; 2.91

O=[N+]([O-])[C@@H]1CCNCCS1:

1: O1-N2-C4-C5 62°; 0.00
2: O1-N2-C4-C5 59°; 0.26
3: O1-N2-C4-C5 59°; 1.27
4: O1-N2-C4-C5 158°; 2.08
5: O1-N2-C4-C5 4°; 2.66